## Calculated enthalpies of isomers of C9H5F3O2S (gas phase, 298.15 K, ±0.7 kcal/mol)

{"isomer": "O=C(S)C(=O)c1ccc(C(F)(F)F)cc1", "relative_enthalpy_kcal_per_mol": 0.0}
{"isomer": "FC(F)(F)Oc1ccc(-c2ccco2)s1", "relative_enthalpy_kcal_per_mol": 23.0}